Tautomers (calculated, isolated molecules, 298.15 K, ±0.7 kcal/mol)

tautomer A: tautomer B, ΔH (A to B) (kcal/mol), ΔG (A to B) (kcal/mol), B at equilibrium (%)
COC(=O)C=C(O)c1cccc(Br)c1: COC(=O)CC(=O)c1cccc(Br)c1, 2.5, 1.9, 4
COC(=O)C=C(O)c1cccc(C(=O)OC)c1: COC(=O)CC(=O)c1cccc(C(=O)OC)c1, 2.5, 1.8, 5
COC(=O)C=C(O)c1cccc(C(C)C)c1: COC(=O)CC(=O)c1cccc(C(C)C)c1, 1.7, 1.0, 15
COC(=O)C=C(O)c1cccc(C(F)(F)F)c1: COC(=O)CC(=O)c1cccc(C(F)(F)F)c1, 2.7, 2.1, 3